# Geometry and vibrations of CSc1cc(C#N)nc(F)n1, C6H4FN3S (calculated, isolated molecules, Å, at the energy minimum)

Harmonic vibrations (cm^-1): 67, 122, 129, 155, 179, 187, 213, 314, 386, 403, 476, 480, 597, 632, 639, 697, 738, 791, 876, 893, 984, 989, 994, 1037, 1150, 1244, 1330, 1362, 1425, 1454, 1466, 1480, 1575, 1617, 2294, 3068, 3169, 3175, 3226
Zero-point energy: 60.1 kcal/mol
Entropy at 298.15 K (vibrations below 60 cm^-1 counted as 60): 415.6 J/(mol K)
Rotational constants (GHz): 1.525, 0.673, 0.468

15
CSc1cc(C#N)nc(F)n1
C 0.66 2.33 1.79
S 0.96 1.97 0.05
C 0.23 0.41 -0.10
C 0.26 -0.24 -1.35
C -0.34 -1.48 -1.40
C -0.35 -2.21 -2.65
N -0.34 -2.76 -3.66
N -0.93 -2.07 -0.35
C -0.88 -1.35 0.75
F -1.45 -1.90 1.80
N -0.35 -0.16 0.96
H -0.41 2.34 1.99
H 1.14 1.59 2.42
H 1.08 3.31 1.96
H 0.73 0.21 -2.21